# Bond dissociation enthalpies, calculated (isolated molecules, 298.15 K, some bonds left out, machine-learned potential, ±0.02 eV)

## C=CCC(=NO)C1CC1

bond	radicals formed	bond dissociation enthalpy (eV)
N-O	C=CCC(=[N])C1CC1 + [OH] (hydroxyl radical)	2.679
C-H	C=C[CH]C(=NO)C1CC1 + [H] (hydrogen atom)	3.400
C-C	[CH2]C=C (allyl radical) + ON=[C]C1CC1	3.503
O-H	C=CCC(=N[O])C1CC1 + [H] (hydrogen atom)	3.679
C-C	[CH]=C (vinyl radical) + [CH2]C(=NO)C1CC1	3.803
C-H	C=CCC(=NO)[C]1CC1 + [H] (hydrogen atom)	4.215
C-C	C=CC[C]=NO + [CH]1CC1	4.601
C-H	C=[C]CC(=NO)C1CC1 + [H] (hydrogen atom)	4.694
C-H	C=CCC(=NO)C1[CH]C1 + [H] (hydrogen atom)	4.722
C-H	[CH]=CCC(=NO)C1CC1 + [H] (hydrogen atom)	4.822

## C=CCC(=NO)N(C)C

bond	radicals formed	bond dissociation enthalpy (eV)
N-O	C=CCC(=[N])N(C)C + [OH] (hydroxyl radical)	2.711
C-N	C=CCC([N]C)=NO + [CH3] (methyl radical)	3.067
C-C	[CH2]C=C (allyl radical) + CN(C)[C]=NO	3.505
C-H	C=C[CH]C(=NO)N(C)C + [H] (hydrogen atom)	3.722
O-H	C=CCC(=N[O])N(C)C + [H] (hydrogen atom)	3.751
C-C	[CH]=C (vinyl radical) + [CH2]C(=NO)N(C)C	3.945
C-H	[CH2]N(C)C(CC=C)=NO + [H] (hydrogen atom)	3.969
C-N	C=CC[C]=NO + C[N]C	3.980
C-H	C=[C]CC(=NO)N(C)C + [H] (hydrogen atom)	4.692
C-H	[CH]=CCC(=NO)N(C)C + [H] (hydrogen atom)	4.814

## C=CCC(=NO)SC

bond	radicals formed	bond dissociation enthalpy (eV)
N-O	C=CCC(=[N])SC + [OH] (hydroxyl radical)	2.601
C-S	C=CCC([S])=NO + [CH3] (methyl radical)	2.987
C-C	[CH2]C=C (allyl radical) + CS[C]=NO	3.488
C-S	C=CC[C]=NO + C[S]	3.533
O-H	C=CCC(=N[O])SC + [H] (hydrogen atom)	3.731
C-H	C=C[CH]C(=NO)SC + [H] (hydrogen atom)	3.744
C-C	[CH]=C (vinyl radical) + [CH2]C(=NO)SC	3.922
C-H	[CH2]SC(CC=C)=NO + [H] (hydrogen atom)	4.142
C-H	C=[C]CC(=NO)SC + [H] (hydrogen atom)	4.712
C-H	[CH]=CCC(=NO)SC + [H] (hydrogen atom)	4.829

## C=CCC(Br)=NO

bond	radicals formed	bond dissociation enthalpy (eV)
N-O	C=CCC(=[N])Br + [OH] (hydroxyl radical)	2.640
C-Br	C=CC[C]=NO + [Br] (bromine atom)	3.297
C-H	C=C[CH]C(Br)=NO + [H] (hydrogen atom)	3.397
C-C	[CH2]C=C (allyl radical) + ON=[C]Br	3.692
O-H	C=CCC(Br)=N[O] + [H] (hydrogen atom)	3.757
C-C	[CH]=C (vinyl radical) + [CH2]C(Br)=NO	3.850
C-H	C=[C]CC(Br)=NO + [H] (hydrogen atom)	4.733
C-H	[CH]=CCC(Br)=NO + [H] (hydrogen atom)	4.856

## C=CCC(CC)=NO

bond	radicals formed	bond dissociation enthalpy (eV)
N-O	C=CCC(=[N])CC + [OH] (hydroxyl radical)	2.682
C-C	[CH2]C(CC=C)=NO + [CH3] (methyl radical)	3.341
C-C	[CH2]C=C (allyl radical) + CC[C]=NO	3.524
C-H	C=C[CH]C(CC)=NO + [H] (hydrogen atom)	3.545
O-H	C=CCC(CC)=N[O] + [H] (hydrogen atom)	3.675
C-C	[CH]=C (vinyl radical) + [CH2]C(CC)=NO	3.797
C-C	C=CC[C]=NO + [CH2]C (ethyl radical)	4.182
C-H	[CH2]CC(CC=C)=NO + [H] (hydrogen atom)	4.410
C-H	C=[C]CC(CC)=NO + [H] (hydrogen atom)	4.705
C-H	[CH]=CCC(CC)=NO + [H] (hydrogen atom)	4.821

## C=CCC(O)=NO

bond	radicals formed	bond dissociation enthalpy (eV)
N-O	C=CCC(=[N])O + [OH] (hydroxyl radical)	2.906
C-H	C=C[CH]C(O)=NO + [H] (hydrogen atom)	3.483
O-H	C=CCC([O])=NO + [H] (hydrogen atom)	3.628
C-C	[CH]=C (vinyl radical) + [CH2]C(O)=NO	3.909
O-H	C=CCC(O)=N[O] + [H] (hydrogen atom)	3.941
C-C	[CH2]C=C (allyl radical) + O[C]=NO	4.018
C-H	C=[C]CC(O)=NO + [H] (hydrogen atom)	4.728
C-H	[CH]=CCC(O)=NO + [H] (hydrogen atom)	4.832
C-O	C=CC[C]=NO + [OH] (hydroxyl radical)	4.887

## C=CCC([SiH3])=NO

bond	radicals formed	bond dissociation enthalpy (eV)
N-O	C=CCC(=[N])[SiH3] + [OH] (hydroxyl radical)	2.573
C-C	[CH2]C=C (allyl radical) + ON=[C][SiH3]	3.225
C-H	C=C[CH]C([SiH3])=NO + [H] (hydrogen atom)	3.467
O-H	C=CCC([SiH3])=N[O] + [H] (hydrogen atom)	3.622
C-C	[CH]=C (vinyl radical) + [CH2]C([SiH3])=NO	3.737
Si-H	C=CCC([SiH2])=NO + [H] (hydrogen atom)	3.918
C-Si	C=CC[C]=NO + [SiH3]	3.925
C-H	C=[C]CC([SiH3])=NO + [H] (hydrogen atom)	4.693
C-H	[CH]=CCC([SiH3])=NO + [H] (hydrogen atom)	4.843

## C=CC(O)CC(S)C=C

bond	radicals formed	bond dissociation enthalpy (eV)
C-S	C=C[CH]CC(O)C=C + [SH] (sulfanyl radical)	2.650
C-C	C=C[CH]O + [CH2]C(S)C=C	3.108
C-C	[CH2]C(O)C=C + C=C[CH]S	3.183
C-H	C=C[C](O)CC(S)C=C + [H] (hydrogen atom)	3.506
C-H	C=C[C](S)CC(O)C=C + [H] (hydrogen atom)	3.553
C-O	C=C[CH]CC(S)C=C + [OH] (hydroxyl radical)	3.567
S-H	C=CC(O)CC([S])C=C + [H] (hydrogen atom)	3.809
C-C	C=CC(O)C[CH]S + [CH]=C (vinyl radical)	4.133
C-C	[CH]=C (vinyl radical) + C=CC(S)C[CH]O	4.226
C-H	C=CC(O)[CH]C(S)C=C + [H] (hydrogen atom)	4.334
O-H	C=CC([O])CC(S)C=C + [H] (hydrogen atom)	4.655
C-H	C=[C]C(S)CC(O)C=C + [H] (hydrogen atom)	4.735
C-H	C=[C]C(O)CC(S)C=C + [H] (hydrogen atom)	4.755
C-H	[CH]=CC(S)CC(O)C=C + [H] (hydrogen atom)	4.819
C-H	[CH]=CC(O)CC(S)C=C + [H] (hydrogen atom)	4.823